# Deprotonation enthalpies, calculated (gas phase, 298.15 K, ±2 kJ/mol)

## CN(C)c1nc2ccc(C(F)(F)F)cc2[nH]1

ion formed: atom; deprotonation enthalpy (kJ/mol)
- CN(C)c1nc2ccc(C(F)(F)F)cc2[n-]1: N; 1385.4

## CN(C)c1nc2ccc(C3CC3)cc2[nH]1

- CN(C)c1nc2ccc(C3CC3)cc2[n-]1: N; 1420.8

## CN(C)c1nc2ccc(C=O)cc2[nH]1

- CN(C)c1nc2ccc(C=O)cc2[n-]1: N; 1382.5

## CN(C)c1nc2ccc(CO)cc2[nH]1

- CN(C)c1nc2ccc(CO)cc2[n-]1: N; 1405.0
- CN(C)c1nc2ccc(C[O-])cc2[nH]1: O; 1548.3

## CN(C)c1nc2ccc(Cl)cc2[nH]1

- CN(C)c1nc2ccc(Cl)cc2[n-]1: N; 1397.9

## CN(C)c1nc2ccc(F)cc2[nH]1

- CN(C)c1nc2ccc(F)cc2[n-]1: N; 1406.0